Computed positions (Å) and forces (eV/Å, ±0.009), a distorted molecule. Atoms in the order of the SMILES, hydrogens last

# O=CC/C(O)=C\B(O)O

Energy above the relaxed shape: 0.152 eV

atom  x (Å)   y (Å)   z (Å)   Fx (eV/Å)  Fy (eV/Å)  Fz (eV/Å)
O1    -3.147  -0.119  -0.826  0.015      -0.004     -0.003
C2    -2.185  -0.812  -1.084  -0.027     -0.011     -0.004
C3    -0.753  -0.375  -0.965  -0.009     0.005      -0.007
C4    -0.487  0.761   -0.015  0.045      -0.130     -0.051
O5    -1.398  1.760   -0.016  0.029      0.021      0.023
C6    0.609   0.863   0.759   -0.130     -2.998     -2.027
B7    1.789   -0.122  0.873   -0.060     -0.031     -0.047
O8    2.844   0.116   1.717   0.008      0.023      0.022
O9    1.853   -1.285  0.151   -0.003     -0.011     -0.011
H10   -2.339  -1.832  -1.471  0.005      0.009      0.002
H11   -0.465  -0.064  -1.979  -0.002     -0.006     0.002
H12   -0.127  -1.230  -0.727  -0.007     0.012      -0.005
H13   -2.238  1.405   -0.346  -0.011     -0.011     -0.002
H14   0.633   1.696   1.310   0.114      3.161      2.112
H15   2.757   0.934   2.205   0.009      -0.010     -0.005
H16   2.655   -1.767  0.362   0.023      -0.019     0.002